Bond dissociation enthalpies (computed, gas phase, 298.15 K, ±1.9 kJ/mol):

CC(=O)c1cnoc1:

bond,radicals formed,bond dissociation enthalpy (kJ/mol)
C-H,CC(=O)c1[c]onc1 + [H],492.5
C-H,CC(=O)c1[c]noc1 + [H],489.5
C-C,C[C]=O + [c]1cnoc1,441.4
C-H,[CH2]C(=O)c1cnoc1 + [H],402.3
C-C,[CH3] + O=[C]c1cnoc1,358.3

CC(=O)c1cnsc1:

bond,radicals formed,bond dissociation enthalpy (kJ/mol)
C-H,CC(=O)c1[c]snc1 + [H],488.5
C-H,CC(=O)c1[c]nsc1 + [H],462.3
C-C,C[C]=O + [c]1cnsc1,423.3
C-H,[CH2]C(=O)c1cnsc1 + [H],403.4
C-C,[CH3] + O=[C]c1cnsc1,359.1